Calculated conformers of C#C[C@@]12C[C@@]3(C(C)C)CC[C@@](C)(CO)O[C@@H]3C[C@@H]1CSS2 (gas phase, atoms numbered as in the SMILES, hydrogens last, ±0.4 kJ/mol):

conformer: shape | relative energy (kJ/mol)
1: C4-C5-C6-C7 71°; C10-C11-C13-O14 169°; C11-C13-O14-H41 -31°; hydrogen bond O14-H···O15 2.12 Å | 0.0
2: C4-C5-C6-C7 64°; C10-C11-C13-O14 176°; C11-C13-O14-H41 -46°; hydrogen bond O14-H···O15 2.26 Å | 4.1
3: C4-C5-C6-C7 71°; C10-C11-C13-O14 -62°; C11-C13-O14-H41 -71° | 9.5
4: C4-C5-C6-C7 -171°; C10-C11-C13-O14 59°; C11-C13-O14-H41 171° | 12.9
5: C4-C5-C6-C7 69°; C10-C11-C13-O14 49°; C11-C13-O14-H41 -179° | 13.1